**Computed isomers (gas phase, 298.15 K)**

C7H10N2O (±0.5 kcal/mol)

isomer: enthalpy above the lowest of these (kcal/mol)
- CC(=O)[C@@H]1CCN(C#N)C1: 19.0
- C#C[C@@H](N)C(=O)NCC=C: 51.4
- C#CN1CC[C@@H](C(N)=O)C1: 39.5
- CC(=O)N1CC[C@@H](C#N)C1: 0.0
- C#C[C@@H]1CCN(C(N)=O)C1: 25.9
- C#CCNC(=O)[C@@H](N)C=C: 50.3

C11H9F (±0.2 kcal/mol)

- C#CC/C=C\c1ccc(F)cc1: 1.8
- C#CC/C=C/c1ccc(F)cc1: 0.0

C13H24S2 (±0.7 kcal/mol)

- C1CCCC(SC[C@@H]2CCCSC2)CC1: 2.3
- CS[C@@H]1CS[C@H]2CCCC[C@]2(C(C)C)C1: 0.0
- CC(C)[C@@H]1CCC[C@H]2CSCS[C@@H]2CC1: 6.4